Calculated enthalpies of homolysis (isolated molecules, 298.15 K, ±0.5 kcal/mol)

FC(F)(F)CCCCC(F)(F)F:

bond	radicals formed	enthalpy of homolysis (kcal/mol)
C-F	[F] + F[C](F)CCCCC(F)(F)F	127.8
C-C	F[C](F)F + [CH2]CCCC(F)(F)F	101.2
C-C	[CH2]C(F)(F)F + [CH2]CCC(F)(F)F	92.8
C-C	[CH2]CC(F)(F)F + [CH2]CC(F)(F)F	90.6
C-H	FC(F)(F)[CH]CCCC(F)(F)F + [H]	102.2
C-H	FC(F)(F)C[CH]CCC(F)(F)F + [H]	100.0

Nc1c[nH]c(N)n1:

bond	radicals formed	enthalpy of homolysis (kcal/mol)
C-N	[NH2] + Nc1n[c]c[nH]1	108.3
C-N	Nc1c[nH][c]n1 + [NH2]	110.2
N-H	[NH]c1c[nH]c(N)n1 + [H]	83.5
C-H	Nc1[c][nH]c(N)n1 + [H]	107.1
N-H	NC1=C[N]C(N)=N1 + [H]	71.2
N-H	[NH]c1nc(N)c[nH]1 + [H]	78.8

Nc1cccc(NC(=O)CS)c1:

bond	radicals formed	enthalpy of homolysis (kcal/mol)
C-N	[NH2] + O=C(CS)Nc1c[c]ccc1	104.8
C-N	Nc1c[c]ccc1 + [NH]C(=O)CS	112.5
C-N	[NH]c1cccc(N)c1 + O=[C]CS	85.5
C-C	Nc1cccc(N[C]=O)c1 + [CH2]S	81.6
C-S	[CH2]C(=O)Nc1cccc(N)c1 + [SH]	71.3
N-H	[NH]c1cccc(NC(=O)CS)c1 + [H]	91.6
C-H	Nc1[c]ccc(NC(=O)CS)c1 + [H]	114.0
C-H	Nc1c[c]cc(NC(=O)CS)c1 + [H]	112.7
C-H	Nc1cc[c]c(NC(=O)CS)c1 + [H]	114.3
N-H	Nc1cccc([N]C(=O)CS)c1 + [H]	97.9
C-H	Nc1cccc(NC(=O)[CH]S)c1 + [H]	85.6
S-H	Nc1cccc(NC(=O)C[S])c1 + [H]	86.9
C-H	Nc1[c]c(NC(=O)CS)ccc1 + [H]	113.9